Isomers, computed (gas phase, 298.15 K)

C10H14O2 (±0.9 kJ/mol)

isomer	enthalpy above the lowest of these (kJ/mol)
C#C[C@@H]1CC[C@H](C(=O)OC)CC1	1
C#C[C@@H]1CC[C@@H](C(=O)OC)CC1	0

C9H9NO (±2 kJ/mol)

isomer	enthalpy above the lowest of these (kJ/mol)
CC#C[C@H]1CC[C@H](C#N)C1=O	197
Nc1ccc([C@H]2CC2=O)cc1	159
C1=C[C@H](c2ccncc2)CO1	112
O=C1CC[C@H]1c1ccncc1	100
N#CCOCc1ccccc1	94
c1ccc(C2=NCCO2)cc1	36
O=C=NCCc1ccccc1	1
Cc1ccc(CN=C=O)cc1	0

C13H13NO2 (±1.1 kJ/mol)

isomer	enthalpy above the lowest of these (kJ/mol)
C=C(CO/C=C\C#N)c1ccc(OC)cc1	2
C=C(CO/C=C/C#N)c1ccc(OC)cc1	0

C12H13NOS (±3 kJ/mol)

isomer	enthalpy above the lowest of these (kJ/mol)
CCc1ccnc(C#C[C@H]2OCCS2)c1	242
C=C[C@H](C=O)S/C=C/c1ccc(N)cc1	157
CC(=O)N[C@@H]1C=C[C@H](c2cccs2)C=C1	81
N#CCCC(=S)OCCc1ccccc1	78
O=C(Nc1ccccc1)[C@]12CCC[C@H]1S2	0